Computed positions (bohr), relaxed molecules. Atoms in the order of the SMILES, hydrogens last

CC(=O)C/C=C/c1cccc(-c2ccncc2)c1

C5=C6 E: C4 and C7 on opposite sides

Positions:
C1 2.242 5.390 -10.585
C2 2.298 3.153 -8.826
O3 2.162 1.002 -9.591
C4 2.576 3.755 -6.032
C5 2.344 1.491 -4.372
C6 0.815 1.384 -2.365
C7 0.539 -0.779 -0.651
C8 1.404 -3.201 -1.263
C9 1.168 -5.167 0.455
C10 0.056 -4.763 2.803
C11 -0.858 -2.373 3.438
C12 -2.064 -1.917 5.915
C13 -1.172 -3.066 8.114
C14 -2.365 -2.566 10.398
N15 -4.349 -1.028 10.646
C16 -5.196 0.064 8.536
C17 -4.139 -0.314 6.163
C18 -0.610 -0.410 1.693
H19 2.207 4.746 -12.532
H20 0.570 6.533 -10.203
H21 3.886 6.589 -10.265
H22 1.205 5.208 -5.518
H23 4.441 4.630 -5.816
H24 3.506 -0.116 -4.874
H25 -0.310 3.034 -1.894
H26 2.234 -3.556 -3.095
H27 1.826 -7.034 -0.045
H28 -0.157 -6.314 4.116
H29 0.454 -4.298 8.061
H30 -1.680 -3.435 12.120
H31 -6.814 1.298 8.750
H32 -4.953 0.603 4.527
H33 -1.272 1.461 2.191

COCOC(=O)/C=C\C(F)(F)F

C7=C8 Z: C5 and C9 on the same side

Positions:
C1 -1.978 -4.489 -1.419
O2 -3.384 -3.603 0.692
C3 -1.962 -2.236 2.356
O4 -1.296 0.140 1.165
C5 -0.003 1.717 2.639
O6 0.466 1.347 4.837
C7 0.775 4.071 1.309
C8 1.862 4.239 -0.952
C9 2.522 2.070 -2.653
F10 0.588 1.384 -4.127
F11 4.416 2.745 -4.187
F12 3.284 0.019 -1.395
H13 -0.295 -5.504 -0.785
H14 -3.207 -5.771 -2.445
H15 -1.419 -2.932 -2.639
H16 -3.090 -1.846 4.024
H17 -0.196 -3.180 2.864
H18 0.508 5.772 2.410
H19 2.409 6.060 -1.698

CC/C=C\C=C/Oc1ccccc1

C3=C4 Z: C2 and C5 on the same side
C5=C6 Z: C4 and O7 on the same side

Positions:
C1 1.054 -5.532 7.536
C2 2.443 -5.545 5.006
C3 3.222 -2.938 4.235
C4 2.373 -1.609 2.247
C5 0.522 -2.467 0.415
C6 -0.230 -1.098 -1.575
O7 0.843 1.191 -2.111
C8 -0.599 2.913 -3.408
C9 -3.221 2.982 -3.250
C10 -4.534 4.826 -4.591
C11 -3.252 6.590 -6.048
C12 -0.625 6.513 -6.163
C13 0.709 4.676 -4.852
H14 2.219 -4.684 9.005
H15 0.572 -7.445 8.130
H16 -0.684 -4.437 7.403
H17 1.259 -6.415 3.564
H18 4.130 -6.725 5.170
H19 4.587 -2.028 5.463
H20 3.105 0.278 1.955
H21 -0.326 -4.313 0.607
H22 -1.625 -1.752 -2.920
H23 -4.218 1.649 -2.069
H24 -6.573 4.886 -4.469
H25 -4.285 8.020 -7.077
H26 0.392 7.883 -7.285
H27 2.746 4.577 -4.923